Acidities of C=CC(Cc1ccc(Cl)cc1)C(=O)O (computed, isolated molecules, 298.15 K, machine-learned potential, ±2 kJ/mol)

ion formed,atom,deprotonation enthalpy (kJ/mol)
C=CC(Cc1ccc(Cl)cc1)C(=O)[O-],O,1405.4
C=C[C-](Cc1ccc(Cl)cc1)C(=O)O,C,1441.9